Conformers (computed, gas phase, atoms numbered as in the SMILES, hydrogens last, ±0.4 kJ/mol)

C(=N/c1ccccc1)/[C@@]12CCN[C@H]1NCSC2

conformer	shape	energy above the lowest (kJ/mol)
1	C1-N2-C3-C4 105°; N2-C1-C9-C10 90°; C1 on C9 axial; C10 on C9 equatorial; N12 on C13 equatorial	0.0
2	C1-N2-C3-C4 -82°; N2-C1-C9-C10 86°; C1 on C9 axial; C10 on C9 equatorial; N12 on C13 equatorial	13.9
3	C1-N2-C3-C4 -107°; N2-C1-C9-C10 53°; C1 on C9 axial; C10 on C9 equatorial; N12 on C13 equatorial	14.1

C(=N\c1ccccc1)/[C@@]12CCN[C@H]1NCSC2

conformer	shape	energy above the lowest (kJ/mol)
1	C1-N2-C3-C4 136°; N2-C1-C9-C10 58°; C1 on C9 axial; C10 on C9 equatorial; N12 on C13 equatorial	0.0
2	C1-N2-C3-C4 135°; N2-C1-C9-C10 37°; C1 on C9 axial; C10 on C9 equatorial; N12 on C13 equatorial	0.4
3	C1-N2-C3-C4 50°; N2-C1-C9-C10 -106°; C1 on C9 axial; C10 on C9 equatorial; N12 on C13 equatorial; hydrogen bond N14-H···N2 2.25 Å	5.6
4	C1-N2-C3-C4 -43°; N2-C1-C9-C10 -34°; C1 on C9 axial; C10 on C9 equatorial; N12 on C13 equatorial	6.4
5	C1-N2-C3-C4 139°; N2-C1-C9-C10 61°; C1 on C9 axial; C10 on C9 equatorial; N12 on C13 equatorial	14.3

C#CCC(=C)CO/C=C/[Si](C)(C)C

conformer	shape	energy above the lowest (kJ/mol)
1	C2-C3-C4-C5 -2°; C3-C4-C6-O7 56°; C4-C6-O7-C8 -179°; C6-O7-C8-C9 0°; C8-C9-Si10-C11 -121°	0.0
2	C2-C3-C4-C5 122°; C3-C4-C6-O7 -54°; C4-C6-O7-C8 174°; C6-O7-C8-C9 2°; C8-C9-Si10-C11 -121°	0.8
3	C2-C3-C4-C5 -115°; C3-C4-C6-O7 -171°; C4-C6-O7-C8 80°; C6-O7-C8-C9 -4°; C8-C9-Si10-C11 121°	2.8
4	C2-C3-C4-C5 -119°; C3-C4-C6-O7 44°; C4-C6-O7-C8 74°; C6-O7-C8-C9 1°; C8-C9-Si10-C11 3°	3.4
5	C2-C3-C4-C5 0°; C3-C4-C6-O7 180°; C4-C6-O7-C8 180°; C6-O7-C8-C9 0°; C8-C9-Si10-C11 -180°	9.3

C#CCC(=C)CO/C=C\[Si](C)(C)C

conformer	shape	energy above the lowest (kJ/mol)
1	C2-C3-C4-C5 -2°; C3-C4-C6-O7 50°; C4-C6-O7-C8 67°; C6-O7-C8-C9 -168°; C8-C9-Si10-C11 58°	0.0
2	C2-C3-C4-C5 -1°; C3-C4-C6-O7 52°; C4-C6-O7-C8 67°; C6-O7-C8-C9 -168°; C8-C9-Si10-C11 55°	0.1
3	C2-C3-C4-C5 118°; C3-C4-C6-O7 177°; C4-C6-O7-C8 -80°; C6-O7-C8-C9 172°; C8-C9-Si10-C11 -179°	3.2
4	C2-C3-C4-C5 124°; C3-C4-C6-O7 -52°; C4-C6-O7-C8 -177°; C6-O7-C8-C9 -165°; C8-C9-Si10-C11 -176°	3.4

C=C(F)C[P@@](C)c1cc(C(N)=O)ccc1NC(C)=O

conformer	shape	energy above the lowest (kJ/mol)
1	C1-C2-C4-P5 108°; C2-C4-P5-C6 -172°; C4-P5-C7-C8 -88°; C8-C9-C10-N11 -166°; C9-C10-N11-H28 21°	0.0
2	C1-C2-C4-P5 105°; C2-C4-P5-C6 -175°; C4-P5-C7-C8 -62°; C8-C9-C10-N11 168°; C9-C10-N11-H28 -172°	3.5
3	C1-C2-C4-P5 -108°; C2-C4-P5-C6 75°; C4-P5-C7-C8 -55°; C8-C9-C10-N11 -167°; C9-C10-N11-H28 173°	5.8
4	C1-C2-C4-P5 113°; C2-C4-P5-C6 82°; C4-P5-C7-C8 -53°; C8-C9-C10-N11 167°; C9-C10-N11-H28 -172°	8.1
5	C1-C2-C4-P5 -112°; C2-C4-P5-C6 176°; C4-P5-C7-C8 -63°; C8-C9-C10-N11 166°; C9-C10-N11-H28 -172°	8.6

C#CC[C@@H]1C[C@@H]1/C=C/CC(=O)O

conformer	shape	energy above the lowest (kJ/mol)
1	C2-C3-C4-C5 152°; C5-C6-C7-C8 15°; C7-C8-C9-C10 116°; C8-C9-C10-O11 3°; C9-C10-O12-H24 -180°	0.0
2	C2-C3-C4-C5 -84°; C5-C6-C7-C8 13°; C7-C8-C9-C10 115°; C8-C9-C10-O11 -3°; C9-C10-O12-H24 180°	3.0
3	C2-C3-C4-C5 154°; C5-C6-C7-C8 20°; C7-C8-C9-C10 -129°; C8-C9-C10-O11 -11°; C9-C10-O12-H24 178°	3.3
4	C2-C3-C4-C5 154°; C5-C6-C7-C8 22°; C7-C8-C9-C10 115°; C8-C9-C10-O11 -122°; C9-C10-O12-H24 -180°	4.5